# Electron affinities of radicals (calculated, isolated molecules, 298.15 K, ±1.9 kJ/mol)

| radical | anion | electron affinity (kJ/mol) |
| --- | --- | --- |
| C=CC[C](C)C(=O)O | C=CC[C-](C)C(=O)O | 157 |
| C=CCC(C)C([O])=O | C=CCC(C)C(=O)[O-] | 337 |
| [O]B(O)C=CC=NBr | [O-]B(O)C=CC=NBr | 366 |